Torsional energies of O=CC(=O)C(F)F, calculated (gas phase, the rest relaxed at each angle, atoms numbered as in the SMILES, hydrogens last, ±0.1 kcal/mol)

C2-C3-C5-F6 angle (degrees),torsional energy (kcal/mol)
0,3.1
15,2.5
30,1.6
45,0.7
60,0.0
75,0.0
90,0.4
105,0.8
120,1.0
135,0.9
150,0.5
165,0.1
180,0.0
195,0.1
210,0.5
225,0.9
240,1.0
255,0.8
270,0.4
285,0.0
300,0.0
315,0.7
330,1.6
345,2.5